**Enthalpies of homolysis of CC(=O)C(CCO)CCC(=O)O (calculated, isolated molecules, 298.15 K, ±0.5 kcal/mol)**

bond	radicals formed	enthalpy of homolysis (kcal/mol)
C-C	CC(=O)[CH]CCO + [CH2]CC(=O)O	79.4
C-C	CC(=O)[CH]CCC(=O)O + [CH2]CO	80.6
C-C	acetyl radical, C[C]=O + O=C(O)CC[CH]CCO	81.5
C-C	[CH2]C(CCO)C(C)=O + [CH2]C(=O)O	84.9
C-C	methyl radical, [CH3] + O=[C]C(CCO)CCC(=O)O	85.2
C-C	[CH2]C(CCC(=O)O)C(C)=O + [CH2]O	86.1
C-H	CC(=O)[C](CCO)CCC(=O)O + hydrogen atom, [H]	87.3
C-C	[CH2]CC(CCO)C(C)=O + O=[C]O	92.1
C-H	CC(=O)C(C[CH]C(=O)O)CCO + hydrogen atom, [H]	92.8
C-H	CC(=O)C(C[CH]O)CCC(=O)O + hydrogen atom, [H]	94.3
C-O	[CH2]CC(CCC(=O)O)C(C)=O + hydroxyl radical, [OH]	94.6
C-H	[CH2]C(=O)C(CCO)CCC(=O)O + hydrogen atom, [H]	95.8
C-H	CC(=O)C([CH]CC(=O)O)CCO + hydrogen atom, [H]	98.4
C-H	CC(=O)C([CH]CO)CCC(=O)O + hydrogen atom, [H]	99.7
O-H	CC(=O)C(CC[O])CCC(=O)O + hydrogen atom, [H]	105.3
C-O	CC(=O)C(CCO)CC[C]=O + hydroxyl radical, [OH]	109.5
O-H	CC(=O)C(CCO)CCC([O])=O + hydrogen atom, [H]	109.6